Isomers of C11H13FO, computed (gas phase, 298.15 K, ±1 kJ/mol)

isomer	enthalpy above the lowest of these (kJ/mol)
F[C@H]1C[C@@H](Cc2ccccc2)CO1	0.3
F[C@H]1C[C@H](Cc2ccccc2)CO1	0.0